Geometry, computed (gas phase, Å, at the energy minimum)

CP(C)C[C@@H](CO)c1ccc(N)cc1, C11H18NOP:

32
CP(C)C[C@@H](CO)c1ccc(N)cc1 C11H18NOP
C 2.98 -1.39 2.22
P 1.98 -0.82 0.79
C 1.95 -2.39 -0.17
C 0.31 -0.92 1.57
C -0.85 -0.85 0.58
C -2.18 -0.86 1.33
O -3.29 -0.91 0.46
C -0.77 0.35 -0.34
C -0.67 1.65 0.16
C -0.61 2.74 -0.68
C -0.65 2.58 -2.07
N -0.64 3.69 -2.92
C -0.77 1.29 -2.58
C -0.83 0.19 -1.73
H 2.96 -0.64 3.01
H 2.61 -2.34 2.63
H 4.01 -1.53 1.91
H 2.96 -2.61 -0.52
H 1.32 -2.28 -1.05
H 1.59 -3.23 0.43
H 0.24 -1.85 2.15
H 0.24 -0.09 2.28
H -0.83 -1.75 -0.05
H -2.23 0.02 1.98
H -2.24 -1.75 1.96
H -3.21 -0.18 -0.15
H -0.62 1.81 1.23
H -0.52 3.74 -0.27
H -0.31 3.49 -3.85
H -0.19 4.50 -2.53
H -0.82 1.14 -3.65
H -0.92 -0.80 -2.14

Rotational constants (GHz): 0.786, 0.387, 0.311

CS[C@@]12NCNC[C@@]1(OCO)[C@@H](NC(C)=O)N[C@@H](F)O2, C10H19FN4O4S:

39
CS[C@@]12NCNC[C@@]1(OCO)[C@@H](NC(C)=O)N[C@@H](F)O2 C10H19FN4O4S
C 1.73 2.31 1.76
S 0.74 0.82 1.62
C 0.65 0.76 -0.26
N 1.96 0.66 -0.85
C 2.65 -0.56 -0.40
N 1.87 -1.72 -0.80
C 0.50 -1.72 -0.27
C -0.19 -0.45 -0.72
O -0.46 -0.44 -2.12
C 0.53 -0.38 -3.16
O 0.84 0.92 -3.52
C -1.65 -0.27 -0.23
N -1.89 -0.46 1.18
C -2.23 -1.68 1.67
C -2.53 -1.72 3.15
O -2.26 -2.68 0.97
N -2.13 1.04 -0.66
C -1.27 2.16 -0.55
F -1.44 2.73 0.70
O 0.10 1.96 -0.74
H 2.77 2.15 1.47
H 1.71 2.59 2.81
H 1.28 3.11 1.18
H 2.50 1.47 -0.59
H 2.83 -0.52 0.68
H 3.61 -0.60 -0.92
H 2.35 -2.56 -0.52
H -0.03 -2.58 -0.68
H 0.46 -1.79 0.82
H 0.03 -0.83 -4.01
H 1.40 -0.95 -2.87
H 1.40 1.25 -2.80
H -2.22 -1.03 -0.75
H -1.88 0.35 1.78
H -3.40 -2.34 3.31
H -2.69 -0.73 3.57
H -1.68 -2.19 3.65
H -2.42 0.96 -1.63
H -1.56 2.91 -1.28

Rotational constants (GHz): 0.415, 0.307, 0.280

CS[C@@]12NCNC[C@@]1(OCO)[C@@H](NC(C)=O)N[C@H](F)O2, C10H19FN4O4S:

39
CS[C@@]12NCNC[C@@]1(OCO)[C@@H](NC(C)=O)N[C@H](F)O2 C10H19FN4O4S
C 2.42 1.22 2.48
S 1.96 0.50 0.89
C 0.18 1.01 0.90
N 0.12 2.44 0.85
C 0.57 2.95 -0.46
N -0.02 2.34 -1.64
C 0.02 0.88 -1.59
C -0.60 0.38 -0.28
O -1.89 0.98 -0.15
C -2.99 0.35 -0.76
O -3.70 -0.45 0.13
C -0.69 -1.14 -0.12
N 0.52 -1.85 -0.48
C 0.63 -2.47 -1.70
C 1.98 -3.06 -1.99
O -0.29 -2.53 -2.49
N -1.18 -1.42 1.22
C -0.49 -0.75 2.30
F -1.21 -0.95 3.43
O -0.43 0.62 2.11
H 2.03 0.63 3.30
H 3.50 1.24 2.51
H 2.02 2.23 2.52
H -0.85 2.70 1.02
H 1.65 2.81 -0.51
H 0.36 4.01 -0.48
H -0.98 2.62 -1.71
H -0.53 0.47 -2.44
H 1.06 0.55 -1.68
H -3.66 1.15 -1.08
H -2.66 -0.21 -1.64
H -3.05 -0.86 0.72
H -1.43 -1.53 -0.83
H 1.35 -1.68 0.06
H 2.49 -2.41 -2.71
H 1.85 -4.03 -2.46
H 2.61 -3.16 -1.10
H -1.19 -2.42 1.40
H 0.52 -1.15 2.49

Rotational constants (GHz): 0.355, 0.307, 0.286

CS[C@@]12NCNC[C@@]1(OCO)[C@H](NC(C)=O)N[C@H](F)O2, C10H19FN4O4S:

39
CS[C@@]12NCNC[C@@]1(OCO)[C@H](NC(C)=O)N[C@H](F)O2 C10H19FN4O4S
C 0.14 1.43 3.62
S 0.24 0.01 2.51
C 0.17 0.96 0.89
N 1.23 1.93 0.78
C 2.57 1.27 0.82
N 2.72 0.28 -0.21
C 1.67 -0.73 -0.17
C 0.29 -0.07 -0.26
O 0.21 0.47 -1.60
C 0.09 1.84 -1.95
O 1.30 2.52 -1.94
C -0.92 -1.00 -0.16
N -0.91 -1.94 -1.23
C -1.30 -3.24 -1.06
C -1.37 -4.06 -2.32
O -1.57 -3.70 0.04
N -2.15 -0.19 -0.21
C -2.18 0.81 0.80
F -3.21 1.65 0.54
O -1.04 1.67 0.83
H -0.66 2.10 3.31
H 1.09 1.96 3.67
H -0.08 1.03 4.60
H 1.14 2.61 1.52
H 2.73 0.79 1.79
H 3.31 2.05 0.68
H 2.70 0.73 -1.12
H 1.76 -1.31 0.74
H 1.78 -1.40 -1.02
H -0.64 2.33 -1.30
H -0.25 1.82 -2.98
H 1.45 2.71 -1.00
H -0.92 -1.57 0.77
H -0.71 -1.60 -2.16
H -1.17 -5.10 -2.08
H -2.37 -3.98 -2.73
H -0.66 -3.71 -3.08
H -2.19 0.27 -1.11
H -2.31 0.36 1.78

Rotational constants (GHz): 0.405, 0.271, 0.248